Computed acidities (isolated molecules, 298.15 K, from a machine-learned potential, ±0.02 eV)

**O=[N+]([O-])c1cccnc1O**

ion formed: atom, deprotonation enthalpy (eV)
O=[N+]([O-])c1cccnc1[O-]: O, 14.490

**O=[N+]([O-])c1cccnc1OS(=O)(=O)O**

O=[N+]([O-])c1cccnc1OS(=O)(=O)[O-]: O, 13.248